Calculated positions (bohr) and forces (hartree/bohr, ±0.00018), distorted molecules. Atoms in the order of the SMILES, hydrogens last

# C=CC(CC1CC1)(OC)OC

Energy above the relaxed shape: 0.0110 hartree

27
positions, forces
C 3.085 0.866 -3.559 -0.0007 0.0003 0.0008
C 1.821 1.889 -1.643 0.0007 0.0005 0.0003
C -0.680 0.977 -0.640 0.0085 0.0057 -0.0012
C -0.456 0.116 2.107 0.0005 0.0002 0.0006
C 1.201 -2.166 2.449 0.0000 -0.0004 -0.0001
C 3.961 -1.831 3.006 0.0000 0.0000 0.0000
C 2.204 -2.756 5.040 -0.0003 0.0005 -0.0002
O -1.518 -0.963 -2.255 0.0073 0.0119 0.0127
C -3.789 -1.970 -1.403 -0.0239 -0.0529 -0.0806
O -2.441 2.991 -0.558 0.0006 -0.0006 -0.0002
C -2.979 4.092 -2.941 -0.0004 0.0003 0.0001
H 2.347 -0.753 -4.556 0.0001 -0.0001 -0.0002
H 4.884 1.632 -4.147 -0.0001 -0.0001 -0.0002
H 2.571 3.511 -0.643 0.0003 0.0002 -0.0001
H 0.292 1.699 3.198 -0.0001 -0.0001 -0.0003
H -2.360 -0.235 2.818 0.0004 0.0003 0.0001
H 0.721 -3.774 1.279 0.0001 0.0002 0.0003
H 4.656 0.082 3.152 0.0000 0.0000 0.0001
H 5.279 -3.158 2.194 0.0000 -0.0001 -0.0001
H 1.728 -1.457 6.542 0.0001 -0.0001 -0.0001
H 2.332 -4.711 5.605 0.0001 -0.0003 0.0001
H -3.641 -3.345 0.051 0.0055 -0.0060 0.0202
H -5.265 -0.648 -1.120 -0.0093 0.0178 0.0102
H -4.467 -3.170 -3.191 0.0103 0.0229 0.0380
H -4.359 5.569 -2.586 0.0000 -0.0002 -0.0001
H -3.769 2.707 -4.247 0.0001 0.0000 0.0001
H -1.293 4.916 -3.792 0.0002 0.0000 -0.0002

Bond to hydrogen, length, relaxed length, force on H away from its neighbour:
C1–H12 2.040 2.040 0.0001
C1–H13 2.042 2.042 -0.0001
C2–H14 2.048 2.048 0.0002
C4–H15 2.063 2.063 -0.0003
C4–H16 2.063 2.063 -0.0004
C5–H17 2.046 2.046 -0.0004
C6–H18 2.041 2.041 0.0000
C6–H19 2.039 2.039 0.0001
C7–H20 2.042 2.042 -0.0002
C7–H21 2.039 2.039 0.0003
C9–H22 2.007 2.062 0.0192
C9–H23 2.002 2.061 0.0201
C9–H24 2.258 2.053 -0.0454
C11–H25 2.052 2.052 -0.0002
C11–H26 2.061 2.061 -0.0001
C11–H27 2.061 2.061 0.0002

# C[S@@](=O)[C@H](Nc1ccc([N+](=O)[O-])cc1)C(=O)O

Energy above the relaxed shape: 0.0153 hartree

27
positions, forces
C -0.592 -5.119 -4.329 -0.0221 0.0069 -0.0331
S -2.884 -2.888 -3.109 0.0173 0.0027 -0.0053
O -5.353 -4.209 -3.000 -0.0116 -0.0073 0.0020
C -1.747 -2.857 0.189 0.0090 0.0143 -0.0064
N 0.709 -1.737 0.292 0.0118 0.0223 0.0061
C 1.100 0.902 0.752 -0.0452 -0.0405 -0.0144
C 3.314 1.704 1.768 0.0343 -0.0059 0.0093
C 3.740 4.239 2.163 0.0094 0.0068 0.0002
C 1.884 5.922 1.551 -0.0345 0.0165 -0.0134
N 2.239 8.644 1.928 0.0133 0.0136 0.0021
O 0.543 10.129 1.365 0.0023 -0.0139 0.0011
O 4.295 9.330 2.775 -0.0056 -0.0054 -0.0012
C -0.435 5.165 0.506 0.0046 -0.0001 0.0076
C -0.835 2.598 0.161 -0.0066 0.0151 -0.0054
C -1.584 -5.500 1.220 -0.0756 -0.0176 -0.0105
O 0.190 -6.284 2.271 0.0481 -0.0159 0.0232
O -3.755 -6.948 0.970 0.0127 0.0417 -0.0271
H -1.045 -5.325 -6.411 0.0076 0.0050 0.0249
H -0.866 -6.905 -3.451 -0.0032 -0.0153 0.0094
H 1.276 -4.425 -4.024 0.0122 0.0069 0.0001
H -3.217 -1.761 1.150 0.0005 -0.0030 0.0025
H 1.950 -2.829 1.255 -0.0033 -0.0028 -0.0016
H 4.795 0.329 2.209 -0.0058 0.0057 -0.0011
H 5.493 5.007 2.822 0.0058 -0.0030 0.0057
H -1.875 6.564 0.042 0.0066 -0.0052 0.0021
H -2.654 2.039 -0.634 0.0085 -0.0034 0.0020
H -4.796 -6.053 -0.414 0.0094 -0.0181 0.0213

Bond to hydrogen, length, relaxed length, force on H away from its neighbour:
C1–H18 2.141 2.055 -0.0263
C1–H19 2.009 2.057 0.0181
C1–H20 2.016 2.056 0.0137
C4–H21 2.070 2.070 -0.0008
N5–H22 1.913 1.912 -0.0013
C7–H23 2.068 2.044 -0.0082
C8–H24 2.024 2.039 0.0057
C13–H25 2.061 2.038 -0.0086
C14–H26 2.062 2.043 -0.0073
O17–H27 1.949 1.873 -0.0285

# COC/N=C\c1ccncc1

Energy above the relaxed shape: 0.1883 hartree

21
positions, forces
C -3.156 -3.275 -5.822 0.0326 -0.0208 -0.0340
O -3.671 -2.173 -3.470 -0.1439 -0.0480 -0.1077
C -1.750 -1.825 -2.223 -0.0465 0.1026 0.1875
N -0.407 0.062 -2.898 0.1456 0.1657 -0.0278
C 1.090 1.570 -1.476 -0.0187 -0.0100 -0.0819
C 1.389 1.744 1.197 -0.0129 -0.0290 0.0608
C 1.251 -0.458 2.889 -0.0171 -0.0080 -0.1403
C 1.718 -0.012 5.241 -0.0027 -0.1687 0.0995
N 2.119 1.930 6.475 0.0152 0.0709 0.0481
C 2.080 3.877 5.007 0.0130 0.1517 0.0610
C 1.702 4.137 2.529 0.0025 -0.0852 -0.0774
H -4.861 -3.295 -7.054 0.0098 -0.0140 0.0200
H -1.960 -5.139 -5.541 -0.0367 0.0256 -0.0068
H -1.803 -2.136 -6.956 -0.0059 0.0026 0.0114
H -2.608 -0.904 -0.076 0.0105 -0.0369 -0.0343
H -0.636 -3.099 -1.667 0.0810 -0.1298 0.0377
H 2.248 3.049 -2.599 -0.0255 -0.0239 0.0164
H 0.980 -2.551 2.311 0.0051 0.0458 0.0026
H 1.768 -1.831 6.503 -0.0018 0.0287 -0.0223
H 2.320 5.886 6.032 -0.0012 -0.0467 -0.0176
H 2.056 5.630 1.250 -0.0024 0.0273 0.0054

Bond to hydrogen, length, relaxed length, force on H away from its neighbour:
C1–H12 2.104 2.050 -0.0195
C1–H13 2.232 2.070 -0.0419
C1–H14 2.101 2.060 -0.0085
C3–H15 2.489 2.062 -0.0469
C3–H16 1.781 2.075 0.1553
C5–H17 2.189 2.057 -0.0381
C7–H18 2.188 2.038 -0.0451
C8–H19 2.214 2.045 -0.0363
C10–H20 2.268 2.046 -0.0494
C11–H21 1.998 2.044 0.0165

# CC(=O)O[C@@H](CC=O)S(C)(=O)=O

Energy above the relaxed shape: 0.0199 hartree

22
positions, forces
C 0.899 -1.887 6.083 0.0005 -0.0004 -0.0002
C 1.458 -0.877 3.509 0.0006 0.0006 0.0005
O 3.065 0.632 2.967 -0.0004 -0.0004 0.0000
O -0.146 -1.884 1.767 -0.0001 0.0001 -0.0007
C 0.023 -0.804 -0.665 -0.0001 -0.0002 0.0004
C -1.237 -2.553 -2.531 -0.0003 -0.0005 -0.0004
C -0.653 -1.833 -5.220 0.0006 0.0006 0.0006
O 0.958 -0.323 -5.799 -0.0003 -0.0002 0.0000
S -1.598 2.284 -0.625 -0.0023 0.0055 0.0011
C 0.791 4.412 -1.531 -0.0298 0.0622 -0.0003
O -3.494 2.227 -2.565 -0.0001 -0.0009 -0.0001
O -2.310 2.789 1.941 0.0004 -0.0010 -0.0010
H 2.446 -1.432 7.346 -0.0001 0.0000 -0.0001
H 0.582 -3.915 6.010 0.0000 0.0001 0.0000
H -0.829 -0.993 6.750 -0.0004 0.0003 0.0000
H 1.979 -0.428 -1.169 0.0007 -0.0001 -0.0002
H -0.535 -4.473 -2.225 0.0000 0.0002 0.0000
H -3.280 -2.600 -2.272 0.0003 0.0002 0.0001
H -1.768 -2.812 -6.676 -0.0002 -0.0002 -0.0004
H 2.291 4.319 -0.131 -0.0011 0.0031 0.0003
H 1.447 3.883 -3.404 -0.0012 0.0029 -0.0009
H -0.267 6.640 -1.559 0.0334 -0.0720 0.0011

Bond to hydrogen, length, relaxed length, force on H away from its neighbour:
C1–H13 2.048 2.048 -0.0001
C1–H14 2.054 2.054 -0.0001
C1–H15 2.057 2.057 0.0005
C5–H16 2.055 2.055 0.0007
C6–H17 2.067 2.067 -0.0002
C6–H18 2.060 2.060 -0.0003
C7–H19 2.079 2.079 0.0005
C10–H20 2.054 2.054 -0.0007
C10–H21 2.054 2.054 -0.0003
C10–H22 2.467 2.055 -0.0794